**Reaction enthalpies from bond strengths (computed, isolated molecules, 298.15 K, bond dissociation enthalpies in kJ/mol, from a machine-learned potential, ±2 kJ/mol)**

C(=Nc1nnsn1)C1CCCC1 + hydrogen fluoride, F → fluorocyclopentane, FC1CCCC1 + C=Nc1nnsn1; broken C-C in C(=Nc1nnsn1)C1CCCC1 384.9, F-H in hydrogen fluoride, F 570.3; formed C-F in fluorocyclopentane, FC1CCCC1 471.5, C-H in C=Nc1nnsn1 419.9; ΔH 955.2 - 891.4 = 63.8 kJ/mol